Electron affinities of radicals (computed, gas phase, 298.15 K, ±0.4 kcal/mol)

radical,anion,electron affinity (kcal/mol)
N#C[CH]SCCO,N#C[CH-]SCCO,49.0
N#CCSCC[O],N#CCSCC[O-],62.7